Computed bonds broken and formed (isolated molecules, 298.15 K, bond dissociation enthalpies in kcal/mol, from a machine-learned potential, ±0.5 kcal/mol):

C=CC(CC)OC=N + C (methane) -> CC (ethane) + C=CC(C)OC=N: ΔH 2.7 kcal/mol
  broken: C-C in C=CC(CC)OC=N 91.0, C-H in C (methane) 104.7
  formed: C-C in CC (ethane) 90.0, C-H in C=CC(C)OC=N 103.0

C=CC(OC=N)C(=C)C + O (water) -> N=CO + C=CC(O)C(=C)C: ΔH 2.2 kcal/mol
  broken: C-O in C=CC(OC=N)C(=C)C 98.7, O-H in O (water) 118.6
  formed: C-O in N=CO 108.2, O-H in C=CC(O)C(=C)C 106.9